**Calculated proton affinities of O=C(NC1NCC2CCSCCCC21)Oc1nnc[nH]1 (gas phase, 298.15 K, machine-learned potential, ±3 kJ/mol)**

ion formed	atom	proton affinity (kJ/mol)
O=C(NC1[NH2+]CC2CCSCCCC21)Oc1nnc[nH]1	N	967.2
O=C(NC1NCC2CCSCCCC21)Oc1[nH]cn[nH+]1	N	965.4
O=C(NC1NCC2CCSCCCC21)Oc1n[nH+]c[nH]1	N	959.0
[OH+]=C(NC1NCC2CCSCCCC21)Oc1nnc[nH]1	O	906.2
O=C(NC1NCC2CC[SH+]CCCC21)Oc1nnc[nH]1	S	846.8